Computed electron affinities of radicals (gas phase, 298.15 K, from a machine-learned potential, ±1.8 kJ/mol)

| radical | anion | electron affinity (kJ/mol) |
| --- | --- | --- |
| N=C([O])CCCl | N=C([O-])CCCl | 308.4 |